**Isomers of C4H4FN, computed (gas phase, 298.15 K, machine-learned potential, ±0.007 eV)**

isomer: relative enthalpy (eV)
C#C/C=N\CF: 0.093
C#C/C=N/CF: 0.000